Vibrations of C=COB(O)c1nc(C)nc(C(=O)C(C)(C)CC)c1Cl, C13H18BClN2O3 (computed, gas phase, harmonic)

Vibrational wavenumbers, cm⁻¹: 20, 29, 34, 39, 48, 73, 75, 89, 100, 106, 135, 166, 182, 201, 214, 215, 232, 244, 251, 275, 295, 305, 318, 358, 360, 390, 421, 423, 425, 450, 503, 534, 593, 649, 667, 692, 704, 729, 744, 756, 777, 793, 824, 839, 886, 896, 937, 962, 968, 982, 1010, 1024, 1028, 1052, 1066, 1078, 1094, 1105, 1109, 1173, 1195, 1218, 1246, 1260, 1280, 1339, 1345, 1369, 1376, 1388, 1404, 1412, 1423, 1424, 1432, 1437, 1477, 1480, 1487, 1491, 1491, 1495, 1507, 1507, 1511, 1521, 1570, 1593, 1700, 1758, 3030, 3032, 3042, 3045, 3056, 3085, 3108, 3114, 3117, 3119, 3125, 3126, 3146, 3166, 3174, 3208, 3277, 3720
Zero-point energy: 792 kJ/mol
Entropy at 298.15 K (vibrations below 60 cm^-1 counted as 60): 653.7 J/(mol K)
Rotational constants (GHz): 0.529, 0.195, 0.154